Distorted molecules, calculated positions (Å) and forces (eV/Å, ±0.009). Atoms in the order of the SMILES, hydrogens last

# C[Si](C)(C)CC(=O)CC(F)(F)F

Energy above the relaxed shape: 5.08 eV

25
positions, forces
C 0.05 -1.63 -1.04 3.62 -3.25 -2.54
Si 0.50 -1.22 0.63 -5.02 1.81 1.64
C -0.51 -2.23 1.93 1.56 -0.67 0.64
C 2.19 -1.28 0.81 2.35 10.98 3.98
C -0.18 0.66 0.77 1.06 -1.11 2.78
C 0.32 1.53 -0.25 4.16 -1.54 3.08
O 1.51 1.84 -0.20 0.11 0.81 -0.43
C -0.41 1.76 -1.39 -8.09 -3.03 -3.24
C -1.58 2.72 -1.32 -0.28 2.19 0.65
F -2.16 3.03 -2.62 1.06 -1.39 3.53
F -1.15 3.92 -0.82 -0.12 -0.72 -1.08
F -2.46 2.34 -0.36 -0.36 -0.13 -1.86
H 0.41 -2.82 -1.11 -0.41 2.76 -0.19
H -0.93 -1.76 -1.30 -2.69 0.22 -0.48
H 0.61 -1.05 -1.87 -0.75 -1.04 1.31
H -1.60 -2.20 1.83 0.06 -0.11 -0.33
H -0.30 -1.75 2.92 -0.06 -0.37 -0.67
H -0.14 -3.33 2.03 -0.72 1.83 -0.33
H 2.67 -0.74 2.09 -1.74 -1.75 -3.51
H 2.72 -0.41 0.20 -1.07 -1.90 0.78
H 2.64 -2.09 0.73 4.29 -7.53 -0.83
H -1.23 0.65 0.81 -1.65 -0.30 0.05
H 0.19 1.00 1.77 -0.24 -0.21 -0.84
H -0.97 0.69 -1.87 1.52 2.72 1.85
H 0.04 2.04 -2.21 3.42 1.72 -3.95

# O=C1N[C@H](c2ccccc2)[C@H]1[C@@H]1CO1

Energy above the relaxed shape: 0.26 eV

25
positions, forces
O -0.04 1.31 -3.31 0.06 -0.04 0.01
C -0.08 1.04 -2.14 -0.07 -0.03 0.32
N 0.38 1.68 -1.02 -0.59 0.01 0.64
C -0.32 0.80 -0.03 5.03 -2.37 -2.82
C 0.65 0.14 0.96 -0.93 0.47 0.05
C 1.97 -0.20 0.64 -0.17 0.11 -0.17
C 2.78 -0.83 1.58 -0.08 0.00 0.01
C 2.28 -1.12 2.85 -0.05 0.02 0.00
C 0.97 -0.77 3.17 0.02 -0.02 0.01
C 0.17 -0.14 2.23 0.14 -0.10 0.10
C -0.66 -0.11 -1.30 -0.55 0.42 0.40
C -2.12 -0.38 -1.45 -0.03 -0.05 -0.21
C -2.84 -0.05 -2.68 -0.06 -0.03 0.02
O -2.95 0.78 -1.51 0.04 -0.01 0.00
H 0.70 2.63 -0.91 -0.01 0.08 -0.09
H -1.13 1.20 0.41 -2.85 1.49 1.50
H 2.36 0.03 -0.35 0.01 0.01 -0.01
H 3.79 -1.09 1.32 0.02 0.00 -0.01
H 2.91 -1.61 3.58 0.01 -0.01 0.01
H 0.58 -0.99 4.16 0.00 -0.01 0.02
H -0.85 0.13 2.48 -0.01 0.00 0.02
H -0.07 -1.02 -1.38 0.05 0.04 0.18
H -2.52 -1.17 -0.83 0.00 -0.01 0.01
H -2.30 0.40 -3.50 0.01 0.00 -0.01
H -3.74 -0.60 -2.93 0.00 0.01 -0.01

# CC#C[C@](O)(CCl)OC

Energy above the relaxed shape: 5.75 eV

18
positions, forces
C 3.01 0.91 -0.91 -7.22 9.34 16.81
C 1.67 0.40 -0.28 20.65 9.86 -9.64
C 0.80 -0.08 0.11 -19.19 -8.39 6.47
C -0.57 -0.55 0.34 -1.26 -4.04 0.21
O -0.57 -0.72 1.70 -3.23 -1.69 3.95
C -0.74 -1.96 -0.24 3.50 -1.28 -2.73
Cl -2.01 -2.93 0.31 -1.90 -0.92 1.65
O -1.74 0.02 -0.16 2.23 3.85 1.82
C -1.70 1.44 0.38 -6.15 -1.81 -2.92
H 2.81 2.17 -0.97 0.58 -3.37 -0.15
H 3.18 0.63 -1.70 3.55 -5.79 -14.53
H 3.68 0.89 -0.07 0.92 -0.54 -0.47
H -1.40 -1.37 2.09 3.20 2.61 -2.27
H 0.24 -2.51 0.03 -1.53 0.74 -0.84
H -0.99 -2.00 -1.35 1.33 0.69 1.17
H -1.76 1.54 1.43 0.50 -0.23 0.72
H -1.09 2.04 -0.19 2.31 1.05 -0.72
H -2.75 1.74 -0.09 1.70 -0.09 1.45